**Reaction enthalpies from bond strengths, computed (gas phase, 298.15 K, bond dissociation enthalpies in kJ/mol, ±2 kJ/mol)**

C=CCCCCC#N + Cl → C=CC(Cl)CCCC#N + [H][H]
Broken: C-H in C=CCCCCC#N 358, Cl-H in Cl 431
Formed: C-Cl in C=CC(Cl)CCCC#N 296, H-H in [H][H] 435
ΔH = 789 - 731 = 58 kJ/mol

C=CCCCCCO + BrBr → C=CBr + OCCCCCBr
Broken: C-C in C=CCCCCCO 419, Br-Br in BrBr 192
Formed: C-Br in C=CBr 334, C-Br in OCCCCCBr 300
ΔH = 611 - 634 = -23 kJ/mol

C=CCCCCO + [H][H] → CCO + C=CCC
Broken: C-C in C=CCCCCO 374, H-H in [H][H] 435
Formed: C-H in CCO 426, C-H in C=CCC 425
ΔH = 809 - 851 = -42 kJ/mol

C=CCCCCOC + Cl → C=CCCCCCl + CO
Broken: C-O in C=CCCCCOC 360, Cl-H in Cl 431
Formed: C-Cl in C=CCCCCCl 357, O-H in CO 438
ΔH = 791 - 795 = -4 kJ/mol

C=CCCCF + C → CCCCF + C=C
Broken: C-C in C=CCCCF 421, C-H in C 438
Formed: C-C in CCCCF 375, C-H in C=C 462
ΔH = 859 - 837 = 22 kJ/mol

C=CCCCOC + O → COCCCC=CO + [H][H]
Broken: C-H in C=CCCCOC 466, O-H in O 496
Formed: C-O in COCCCC=CO 457, H-H in [H][H] 435
ΔH = 962 - 892 = 70 kJ/mol

C=CCCC[N+](=O)[O-] + BrBr → Br + C=CCCC(Br)[N+](=O)[O-]
Broken: H-C in C=CCCC[N+](=O)[O-] 406, Br-Br in BrBr 192
Formed: H-Br in Br 365, C-Br in C=CCCC(Br)[N+](=O)[O-] 264
ΔH = 598 - 629 = -31 kJ/mol